# Electron affinities of radicals, calculated (isolated molecules, 298.15 K, ±2 kJ/mol)

| radical | anion | electron affinity (kJ/mol) |
| --- | --- | --- |
| C=CC(OC=C[CH]C(C)=O)C(=C)C | C=CC(OC=C[CH-]C(C)=O)C(=C)C | 150.9 |
| [CH2]C(=O)CC=COC(C=C)C(=C)C | C=CC(OC=CCC([CH2-])=O)C(=C)C | 184.7 |
| COCC=CC(=O)[CH]NC(C)=O | COCC=CC(=O)[CH-]NC(C)=O | 194.7 |
| COCC=CC(=O)C[N]C(C)=O | COCC=CC(=O)C[N-]C(C)=O | 308.6 |
| [CH2]C(=O)NCC(=O)C=CCOC | [CH2-]C(=O)NCC(=O)C=CCOC | 166.9 |